# Bond lengths and angles (calculated, isolated molecules, atoms numbered as in the SMILES, hydrogens last)

## OB(O)N[C@H]1CCCC[C@H]1O[C@]1(Cl)CCN[C@H](C(F)F)C1

bond	length (Å)
O1-B2	1.384
B2-O3	1.379
B2-N4	1.404
N4-C5	1.447
C5-C6	1.530
C6-C7	1.526
C7-C8	1.525
C8-C9	1.526
C9-C10	1.517
C10-O11	1.431
O11-C12	1.377
C12-Cl13	1.852
C12-C14	1.522
C14-C15	1.528
C15-N16	1.459
N16-C17	1.457
C17-C18	1.512
C18-F19	1.360
C18-F20	1.351
C17-C21	1.527
C10-C5	1.534
C21-C12	1.518

angle	value (degrees)
O1-B2-O3	123.6
O1-B2-N4	119.1
O3-B2-N4	117.3
B2-N4-C5	126.2
N4-C5-C6	111.6
N4-C5-C10	112.2
C6-C5-C10	108.8
C5-C6-C7	112.1
C6-C7-C8	110.8
C7-C8-C9	111.3
C8-C9-C10	110.7
C9-C10-O11	107.7
C9-C10-C5	111.9
O11-C10-C5	110.4

## OB(O)N[C@H]1CCCC[C@H]1O[C@@]1(Cl)CCN[C@@H](C(F)F)C1

bond	length (Å)
O1-B2	1.381
B2-O3	1.380
B2-N4	1.403
N4-C5	1.444
C5-C6	1.526
C6-C7	1.525
C7-C8	1.524
C8-C9	1.524
C9-C10	1.524
C10-O11	1.438
O11-C12	1.404
C12-Cl13	1.808
C12-C14	1.523
C14-C15	1.528
C15-N16	1.460
N16-C17	1.455
C17-C18	1.509
C18-F19	1.357
C18-F20	1.366
C17-C21	1.529
C10-C5	1.530
C21-C12	1.523

angle	value (degrees)
O1-B2-O3	124.0
O1-B2-N4	118.4
O3-B2-N4	117.6
B2-N4-C5	126.5
N4-C5-C6	111.6
N4-C5-C10	111.1
C6-C5-C10	110.7
C5-C6-C7	111.5
C6-C7-C8	110.9
C7-C8-C9	110.6
C8-C9-C10	111.4
C9-C10-O11	110.3
C9-C10-C5	111.0
O11-C10-C5	106.8

## O=C(O)C(CCl)CCl

bond	length (Å)
O1=C2	1.201
C2-O3	1.346
C2-C4	1.514
C4-C5	1.521
C5-Cl6	1.786
C4-C7	1.518
C7-Cl8	1.784

angle	value (degrees)
O1-C2-O3	123.2
O1-C2-C4	125.1
O3-C2-C4	111.6
C2-C4-C5	111.3
C2-C4-C7	109.0
C5-C4-C7	113.8
C4-C5-Cl6	111.2
C4-C7-Cl8	110.5

## CC(=O)OCC(=O)Nc1cccc(N(C)C)c1

bond	length (Å)
C1-C2	1.498
C2=O3	1.200
C2-O4	1.354
O4-C5	1.431
C5-C6	1.517
C6=O7	1.217
C6-N8	1.355
N8-C9	1.409
C9:C10	1.395
C10:C11	1.385
C11:C12	1.388
C12:C13	1.404
C13-N14	1.386
N14-C15	1.447
N14-C16	1.449
C13:C17	1.406
C17:C9	1.389

angle	value (degrees)
C1-C2-O3	126.2
C1-C2-O4	111.0
O3-C2-O4	122.8
C2-O4-C5	114.8
O4-C5-C6	110.9
C5-C6-O7	118.3
C5-C6-N8	115.3
O7-C6-N8	126.3
C6-N8-C9	128.8
N8-C9-C10	116.8
N8-C9-C17	122.2
C10-C9-C17	121.0
C9-C10-C11	118.7
C10-C11-C12	121.4

## CO[C@]1(F)CC[C@H](OC(F)(F)F)N1[C@H](O)NO

bond	length (Å)
C1-O2	1.423
O2-C3	1.382
C3-F4	1.401
C3-C5	1.524
C5-C6	1.522
C6-C7	1.521
C7-O8	1.465
O8-C9	1.335
C9-F10	1.322
C9-F11	1.337
C9-F12	1.345
C7-N13	1.423
N13-C14	1.457
C14-O15	1.393
C14-N16	1.439
N16-O17	1.431
N13-C3	1.420

angle	value (degrees)
C1-O2-C3	114.7
O2-C3-F4	107.8
O2-C3-C5	115.3
O2-C3-N13	110.2
F4-C3-C5	108.2
F4-C3-N13	110.4
C5-C3-N13	104.9
C3-C5-C6	102.3
C5-C6-C7	102.5
C6-C7-O8	110.1
C6-C7-N13	105.2
O8-C7-N13	107.5
C7-O8-C9	115.9
O8-C9-F10	108.5

## CO[C@]1(F)CC[C@H](OC(F)(F)F)N1[C@@H](O)NO

bond	length (Å)
C1-O2	1.424
O2-C3	1.377
C3-F4	1.416
C3-C5	1.524
C5-C6	1.523
C6-C7	1.518
C7-O8	1.458
O8-C9	1.335
C9-F10	1.343
C9-F11	1.321
C9-F12	1.337
C7-N13	1.430
N13-C14	1.447
C14-O15	1.401
C14-N16	1.448
N16-O17	1.425
N13-C3	1.421

angle	value (degrees)
C1-O2-C3	114.7
O2-C3-F4	107.4
O2-C3-C5	116.1
O2-C3-N13	110.5
F4-C3-C5	107.3
F4-C3-N13	110.1
C5-C3-N13	105.3
C3-C5-C6	102.0
C5-C6-C7	101.9
C6-C7-O8	105.8
C6-C7-N13	105.1
O8-C7-N13	111.6
C7-O8-C9	116.6
O8-C9-F10	112.3